**Computed bond dissociation enthalpies (gas phase, 298.15 K, ±0.5 kcal/mol)**

**C=NC(=O)Cc1ccc([N+](=O)[O-])cc1**

bond: radicals formed | bond dissociation enthalpy (kcal/mol)
- C-H: C=NC(=O)Cc1c[c]c([N+](=O)[O-])cc1 + [H] (hydrogen atom) | 115.6
- C-H: C=NC(=O)Cc1[c]cc([N+](=O)[O-])cc1 + [H] (hydrogen atom) | 113.6
- C-H: [CH]=NC(=O)Cc1ccc([N+](=O)[O-])cc1 + [H] (hydrogen atom) | 98.5
- C-C: [CH2]C(=O)N=C + O=[N+]([O-])c1cc[c]cc1 | 97.8
- C-H: C=NC(=O)[CH]c1ccc([N+](=O)[O-])cc1 + [H] (hydrogen atom) | 84.0
- C-N: C=[N] + O=[C]Cc1ccc([N+](=O)[O-])cc1 | 74.4
- C-N: C=NC(=O)Cc1cc[c]cc1 + O=[N+][O-] | 73.4
- C-C: C=N[C]=O + [CH2]c1ccc([N+](=O)[O-])cc1 | 56.8

**CC(C)(C)c1ccc(N)o1**

- C-H: CC(C)(C)c1c[c]c(N)o1 + [H] (hydrogen atom) | 120.3
- C-H: CC(C)(C)c1[c]cc(N)o1 + [H] (hydrogen atom) | 119.2
- C-N: CC(C)(C)c1cc[c]o1 + [NH2] (amino radical) | 110.4
- C-C: C[C](C)C (tert-butyl radical) + Nc1cc[c]o1 | 110.0
- C-H: [CH2]C(C)(C)c1ccc(N)o1 + [H] (hydrogen atom) | 103.0
- N-H: CC(C)(C)c1ccc([NH])o1 + [H] (hydrogen atom) | 77.1
- C-C: [CH3] (methyl radical) + C[C](C)c1ccc(N)o1 | 72.0

**NNC1CNCS1**

- C-H: NNC1[CH]NCS1 + [H] (hydrogen atom) | 93.8
- N-H: NNC1C[N]CS1 + [H] (hydrogen atom) | 93.7
- C-H: NN[C]1CNCS1 + [H] (hydrogen atom) | 92.1
- C-H: NNC1CN[CH]S1 + [H] (hydrogen atom) | 89.9
- N-H: [NH]NC1CNCS1 + [H] (hydrogen atom) | 82.7
- N-H: N[N]C1CNCS1 + [H] (hydrogen atom) | 78.0
- N-N: [NH2] (amino radical) + [NH]C1CNCS1 | 63.4
- C-N: [NH]N + [CH]1CNCS1 | 62.2

**C=CCOCC(F)(F)F**

- C-F: C=CCOC[C](F)F + [F] (fluorine atom) | 127.0
- C-H: [CH]=CCOCC(F)(F)F + [H] (hydrogen atom) | 111.4
- C-H: C=[C]COCC(F)(F)F + [H] (hydrogen atom) | 109.4
- C-C: [CH]=C (vinyl radical) + [CH2]OCC(F)(F)F | 98.2
- C-H: C=CCO[CH]C(F)(F)F + [H] (hydrogen atom) | 96.0
- C-C: [CH2]OCC=C + F[C](F)F | 94.9
- C-O: C=CC[O] + [CH2]C(F)(F)F | 85.7
- C-H: C=C[CH]OCC(F)(F)F + [H] (hydrogen atom) | 81.9
- C-O: [CH2]C=C (allyl radical) + [O]CC(F)(F)F | 71.6

**CC(=O)C1CCN(O)C1**

- C-H: CC(=O)C1[CH]CN(O)C1 + [H] (hydrogen atom) | 98.5
- C-H: [CH2]C(=O)C1CCN(O)C1 + [H] (hydrogen atom) | 96.0
- C-H: CC(=O)C1C[CH]N(O)C1 + [H] (hydrogen atom) | 95.1
- C-H: CC(=O)C1[CH]N(O)CC1 + [H] (hydrogen atom) | 94.0
- C-H: CC(=O)[C]1CCN(O)C1 + [H] (hydrogen atom) | 88.4
- C-C: [CH3] (methyl radical) + O=[C]C1CCN(O)C1 | 84.6
- C-C: C[C]=O (acetyl radical) + ON1C[CH]CC1 | 81.6
- O-H: CC(=O)C1CCN([O])C1 + [H] (hydrogen atom) | 74.4
- N-O: CC(=O)C1CC[N]C1 + [OH] (hydroxyl radical) | 60.8